**Computed geometry (isolated molecules, Å, at the energy minimum)**

18
C5H6F3NO3
O 1.32 1.63 3.13
F -1.25 -2.59 -2.34
H 1.39 -0.88 3.12
C 1.00 0.90 2.23
N 1.05 -0.45 2.28
H -1.33 -0.13 -2.79
H 0.38 -0.52 -2.59
H 1.16 2.25 0.59
F -2.00 -1.54 -0.60
C -0.56 -0.38 -2.07
C -0.94 -1.68 -1.41
C 0.46 1.50 0.94
O -0.92 1.87 -1.30
H -0.49 1.97 1.14
C -0.44 0.79 -1.11
O 0.30 0.47 -0.04
H 0.80 -1.02 1.49
F 0.05 -2.20 -0.67

Structure: NC(=O)COC(=O)CC(F)(F)F

15
C6H7NS
C -1.34 1.64 0.83
H -0.29 0.68 2.44
S 1.31 -1.31 1.23
C -0.47 0.73 1.38
H 1.08 -2.66 -0.74
C -1.54 1.65 -0.55
H 2.39 -1.48 -0.91
C 1.90 -2.17 -0.23
N 0.02 -0.16 -0.81
H 2.61 -2.91 0.13
C -0.83 0.74 -1.32
H -2.21 2.35 -1.02
H -0.95 0.71 -2.39
H -1.87 2.33 1.47
C 0.20 -0.16 0.51

Structure: CSc1ccccn1

19
C9H10
C -1.27 -1.49 -1.48
C 1.51 1.88 2.10
H -1.84 -1.02 -2.27
C 0.07 0.50 -0.79
H 2.37 2.76 4.01
H -0.46 1.10 -1.53
H -2.84 -2.82 -1.00
H -0.69 -0.16 1.22
C -0.45 0.75 0.67
H -1.30 -2.98 0.01
C 1.37 1.10 -0.32
C 1.96 2.34 3.12
C 0.94 1.32 0.93
H 2.32 1.28 -0.81
H 0.70 -1.03 -2.14
C -1.83 -2.48 -0.79
C 0.10 -0.96 -1.23
H 0.60 -1.55 -0.46
H -1.27 1.46 0.76

Structure: C#CC1=C[C@@H](CC=C)C1

37
C12H18BrClO5
H 0.68 -1.38 0.01
H 0.57 -1.41 -3.67
H 1.62 3.03 3.45
H 0.29 -2.39 -2.22
H -3.65 -2.08 -0.51
Br -0.64 2.92 0.31
H 2.75 -0.62 -2.89
H 2.96 0.12 -1.31
C -1.89 -1.50 -0.29
C 0.89 -0.33 -1.83
O 1.41 2.71 2.57
C 0.41 -0.39 -0.36
C 0.17 -1.40 -2.65
C -0.07 1.33 1.34
H -1.57 0.36 3.95
H -1.55 -1.69 2.05
Cl 2.23 -0.15 1.68
O -3.19 -1.23 -0.47
H -0.13 -0.93 2.74
H 1.16 1.84 -1.98
H -0.90 -1.19 -2.73
H 1.67 1.39 0.03
C 2.39 -0.63 -1.86
C 0.64 1.03 -2.49
C 0.34 1.92 2.68
C -1.16 -0.75 2.44
H 2.60 -1.61 -1.43
C -1.10 -0.23 -0.12
H -2.18 0.83 1.45
H -1.52 0.51 -0.79
C -1.23 0.33 1.33
C 1.08 0.65 0.56
O -1.97 -0.42 3.54
H -0.42 1.28 -2.51
H 0.99 1.00 -3.52
O -0.22 1.73 3.72
O -1.45 -2.62 -0.23

Structure: CC(C)(C)[C@@H]1[C@@H](C(=O)O)[C@@H](CO)[C@@](Br)(C(=O)O)[C@H]1Cl

37
C12H18BrClO5
O 2.68 0.09 -3.14
H 1.39 1.61 -1.26
O 2.35 -2.08 -2.70
H 0.27 -0.05 2.89
C -2.03 -0.87 0.13
H -2.08 2.23 1.08
H 1.77 0.76 2.40
H 0.63 1.57 3.47
H 0.53 3.56 1.98
C -1.48 1.78 1.88
C -0.07 0.71 0.13
C -0.52 -0.76 0.25
C 0.60 2.91 1.11
H -0.01 -2.96 -2.47
H -0.25 -1.20 1.21
O -2.76 -0.11 -0.43
H -1.96 0.85 2.18
O -0.75 -3.77 -0.79
H -3.45 -2.00 0.60
Br -0.44 0.24 -3.08
H 0.09 3.39 0.28
C -0.03 1.55 1.43
C 0.22 -1.55 -0.88
C 1.17 0.67 -0.77
C 0.71 0.91 2.61
C -0.57 -2.63 -1.60
Cl 2.68 0.19 0.07
H -1.53 -2.24 -1.96
H 1.66 2.80 0.86
H -1.38 -3.54 -0.10
C 0.84 -0.46 -1.76
H 1.07 -2.06 -0.42
O -2.49 -1.99 0.74
H 3.42 -0.29 -3.63
H -0.81 1.20 -0.50
H -1.49 2.45 2.74
C 2.03 -0.93 -2.57

Structure: CC(C)(C)[C@@H]1[C@@H](C(=O)O)[C@@H](CO)[C@](Br)(C(=O)O)[C@@H]1Cl

37
C12H18BrClO5
H -0.77 -3.28 1.24
H -1.27 1.71 -1.78
H 0.87 -3.56 1.84
C -1.43 1.41 0.35
O -2.53 3.48 0.91
H 1.69 -0.66 2.16
H 0.98 2.43 -1.98
H -0.46 -0.41 -4.22
H 0.11 3.51 -0.89
H 2.70 -1.85 1.36
Br -3.23 0.83 -0.10
H -2.39 4.30 1.40
C 0.69 -1.80 0.60
H 1.24 2.61 0.80
C -0.04 0.01 -1.10
O -0.06 0.01 -3.45
C -0.71 0.34 1.17
O -1.34 -1.53 -2.45
O 1.55 2.27 -0.05
C -0.57 -0.62 -2.36
H -1.32 -1.33 -0.03
H 0.26 -3.11 -1.09
C -1.44 2.74 1.09
C 1.12 -2.62 -0.62
C -0.60 1.46 -0.96
H 1.63 -2.02 -1.37
O -0.49 3.12 1.74
H 1.82 -3.40 -0.30
C 0.12 -2.79 1.63
Cl -1.61 -0.12 2.63
H 2.31 -0.34 0.54
H -0.13 -2.30 2.57
C -0.40 -0.78 0.17
H 0.22 0.79 1.52
C 1.92 -1.11 1.19
H 1.04 0.10 -1.20
C 0.52 2.50 -0.99

Structure: CC(C)(C)[C@@H]1[C@@H](C(=O)O)[C@H](CO)[C@](Br)(C(=O)O)[C@H]1Cl